## Isomers (computed, isolated molecules, 298.15 K, ±1.4 kJ/mol)

### C19H31NOS2

isomer,enthalpy above the lowest of these (kJ/mol)
C#C[C@@H]1CCCC[C@@H](C[C@H]2SCCN2[C@@H](O)[C@H]2CCCSC2)C1,15.2
C#C[C@@H]1CCCC[C@H](C[C@@H]2SCCN2[C@@H](O)[C@@H]2CCCSC2)C1,4.6
C#C[C@@H]1CCCC[C@H](C[C@@H]2SCCN2[C@@H](O)[C@H]2CCCSC2)C1,4.5
C#C[C@@H]1CCCC[C@@H](C[C@@H]2SCCN2[C@@H](O)[C@H]2CCCSC2)C1,0.0

### C7H8N2O2

isomer,enthalpy above the lowest of these (kJ/mol)
COC(=O)c1cncc(N)c1,13.7
CC(=O)Nc1cncc(O)c1,0.0

### C15H22N2OS

isomer,enthalpy above the lowest of these (kJ/mol)
Cc1cncc([C@@H](O)C[C@@]23CCC[C@H]2CCCS3)n1,10.6
Cc1cncc([C@@H](O)C[C@]23CCC[C@@H]2CCCS3)n1,7.6
Cc1cncc([C@@H](O)C[C@@]23CCC[C@@H]2CCCS3)n1,3.8
Cc1cncc([C@@H](O)C[C@]23CCC[C@H]2CCCS3)n1,0.0